# Computed electron affinities of radicals (isolated molecules, 298.15 K, ±0.6 kcal/mol)

radical                        anion                           electron affinity (kcal/mol)
O=C(C[CH]C(=O)B(O)O)Oc1ccccc1  O=C(C[CH-]C(=O)B(O)O)Oc1ccccc1  58.4
[O]B(O)C(=O)CCC(=O)Oc1ccccc1   O=C(CCC(=O)B([O-])O)Oc1ccccc1   77.6